Geometry (calculated, gas phase, Å, at the energy minimum):

59
C21H35NO2
N 1.65 -2.10 1.91
H 5.28 -0.23 2.29
H 1.57 -1.91 2.90
H 1.04 1.00 -0.73
C -0.62 -1.81 -1.87
C -2.40 1.08 -0.99
C 0.42 -4.12 2.45
H 4.42 -1.46 3.18
H 0.94 -5.07 2.51
H 2.58 0.93 0.82
H 1.50 1.51 -2.73
C -0.81 -0.62 -1.76
C -5.04 0.15 0.16
H -2.54 2.15 -0.83
H -0.06 2.27 -0.19
H 0.85 1.76 -4.34
H -1.76 1.83 1.60
H 0.79 1.78 2.23
C -0.26 0.44 0.90
O -3.96 0.75 0.85
H 0.38 -3.68 3.44
C 0.69 1.23 -3.40
H 0.48 0.20 2.90
C 2.20 0.28 1.61
H 4.12 -2.40 1.00
H -3.13 0.76 -1.73
C 4.31 -0.70 2.40
H -2.72 1.65 -3.64
C 0.02 1.20 -0.39
C -0.69 1.61 -2.84
H 0.76 0.16 -3.60
C 2.34 -1.15 1.06
H -5.94 0.38 0.71
H -0.60 -4.32 2.10
C -1.74 1.25 -3.90
H 3.59 1.31 2.94
H -1.89 0.22 2.31
C -0.97 0.82 -1.51
H -1.83 0.17 -4.02
H -2.66 -0.70 0.18
H 4.28 -0.83 0.23
C -0.71 3.12 -2.63
C 1.11 -3.25 1.43
H -0.42 -2.85 -1.93
C 0.79 0.72 1.98
H -1.65 3.46 -2.20
H -5.14 0.53 -0.86
H -0.22 -0.63 0.68
H 2.70 0.01 3.70
H 1.92 -1.27 0.06
C -1.66 0.76 1.39
H -1.45 1.68 -4.86
C -2.69 0.39 0.34
C 3.85 -1.35 1.08
O 1.17 -3.56 0.25
C 3.20 0.31 2.78
H 0.10 3.45 -1.98
H -0.58 3.62 -3.59
H -4.91 -0.94 0.11

Structure: C#C[C@]1(C(C)(C)C)C[C@@H](C[C@H]2CCC[C@H]2NC(C)=O)C[C@@H](OC)C1

28
C10H17N
H 0.97 2.26 -0.84
H 0.28 0.56 2.40
H -0.16 -3.07 -0.50
H 1.41 1.61 1.53
H 2.62 -2.25 0.11
C 0.45 -2.54 0.24
H 0.68 -3.22 1.06
H -2.21 2.11 1.05
C 0.36 1.40 1.71
H -1.23 -1.53 0.86
C -1.90 1.11 0.72
C -1.29 -0.77 -2.48
H -2.13 0.41 1.52
C 1.72 -1.97 -0.43
H -0.07 2.29 2.19
H -0.65 2.08 -1.52
C -0.40 1.12 0.41
C -0.09 2.22 -0.60
C -0.71 -0.51 -1.45
C 0.01 -0.26 -0.18
H -2.48 0.85 -0.16
H 1.84 0.02 -1.36
H 1.81 -2.35 -1.45
C 1.52 -0.45 -0.43
H -1.80 -0.99 -3.38
N -0.24 -1.35 0.77
H -0.37 3.19 -0.18
H 2.06 0.00 0.40

Structure: C#C[C@]1(C(C)(C)C)CCCN1

25
C9H12N2O2
O -2.06 0.16 -1.24
H 0.19 2.48 -0.67
N 1.48 0.97 -1.31
H 2.33 1.72 0.47
H 0.77 -0.11 1.71
O -1.05 1.53 2.05
C -0.00 -0.61 -0.29
N -0.28 2.61 0.21
H 2.26 1.07 -1.94
H 0.97 -4.08 0.65
C 0.69 -3.09 0.39
H 2.64 -0.01 0.20
H -2.28 -2.21 0.63
H -3.36 -0.79 0.71
H -0.07 0.02 -2.38
C 0.61 0.40 0.76
C 0.68 -0.22 -1.63
C -0.33 1.57 1.07
C -1.54 -0.47 -0.35
H -0.98 3.32 0.32
H 1.29 -1.05 -1.97
C 1.91 0.79 0.07
H -1.89 -0.87 1.72
C 0.37 -1.97 0.09
C -2.33 -1.13 0.75

Structure: C#C[C@]1(C(C)=O)CNC[C@H]1C(N)=O

36
C12H18N4O2
N -3.80 1.66 -3.87
H -1.15 1.92 1.24
C -1.73 1.25 -3.30
C -0.28 -0.96 2.95
C 2.65 1.32 2.18
C 0.45 -2.49 -0.02
O 1.54 0.01 -1.42
H -0.35 -2.67 0.69
H -1.98 1.15 2.59
H 3.40 1.86 2.71
C 2.32 -0.96 -0.70
H 3.23 -0.49 -0.33
C -1.02 1.25 2.09
H -1.20 -1.01 3.54
C 0.78 -0.05 0.84
H 1.00 -3.43 -0.14
H 0.03 -1.98 2.73
C -0.50 -0.13 1.69
N -3.06 1.69 -4.87
C -0.77 0.51 -1.19
H 0.86 1.70 -0.48
N -0.65 1.01 -2.55
H -1.11 -0.52 -1.19
H -0.33 1.72 2.78
C 1.42 -1.41 0.44
H 0.18 0.74 -3.05
C 1.80 0.71 1.58
H 0.49 -0.50 3.58
H -1.26 -0.63 1.09
H -1.50 1.11 -0.66
C 0.60 0.64 -0.55
H 0.01 -2.25 -0.98
H 2.01 -1.78 1.28
N -1.75 1.43 -4.61
H 2.57 -1.76 -1.39
O -2.92 1.35 -2.73

Structure: C#C[C@]1(C(C)C)[C@@H](C)CO[C@H]1CNc1nnno1